**Tautomers, computed (isolated molecules, 298.15 K, from a machine-learned potential, ±0.018 eV)**

tautomer A,tautomer B,ΔH (A to B) (eV),ΔG (A to B) (eV),B at equilibrium (%)
CC(C[N+](=O)[O-])C[N+](=O)[O-],CC(C=[N+]([O-])O)C=[N+]([O-])O,0.997,0.998,<1
CC(C[N+](=O)[O-])C[N+](=O)[O-],CC(C=[N+]([O-])O)C[N+](=O)[O-],0.438,0.450,<1
CCCC(C)CC(C)=O,C=C(O)CC(C)CCC,0.504,0.536,<1
CCCC(C)CC(C)=O,CCCC(C)C=C(C)O,0.485,0.518,<1
CCCC(C)CC(N)=O,CCCC(C)CC(=N)O,0.504,0.555,<1
CCCC(C)CC(N)=O,CCCC(C)C=C(N)O,1.027,1.054,<1